## Computed geometry of CN(CCF)C(=O)Cc1cccs1, C9H12FNOS (gas phase, Å, at the energy minimum)

25
C9H12FNOS
H 0.54 -2.85 -2.67
C -0.32 -0.05 1.95
C 0.39 -2.01 -1.99
H -0.66 -1.96 -1.70
H -2.72 2.62 -1.15
H -1.04 -0.44 2.67
C -1.73 1.11 0.13
H -1.57 4.47 0.32
S -0.52 2.74 1.68
H 1.07 -3.08 -0.30
C -0.89 1.13 1.22
H -2.09 0.20 -0.32
F 0.70 -0.85 -2.69
N 1.07 -1.07 0.19
C 1.81 0.17 0.01
C -2.07 2.42 -0.31
H 1.34 0.83 -0.71
C -0.01 -1.20 1.01
C -1.49 3.40 0.43
H 2.32 -2.11 -1.09
O -0.72 -2.19 0.98
H 2.81 -0.08 -0.34
H 0.57 0.25 2.51
H 1.91 0.69 0.96
C 1.28 -2.13 -0.78

Rotational constants (GHz): 1.169, 0.451, 0.404